Geometry, calculated (gas phase, Å, at the energy minimum)

20
C7H10O3
O -1.028 -1.587 0.638
C 1.092 2.187 0.972
H -0.010 1.287 -2.150
O 0.307 3.071 1.202
H 0.558 -2.903 0.917
H -0.570 2.546 -1.043
C -0.222 1.519 -1.106
H -0.591 -3.340 -0.374
H 1.977 1.423 -0.782
H 1.918 1.954 1.663
H -0.199 -1.237 -1.219
C 1.027 1.299 -0.257
C -0.490 -2.900 0.622
H -1.072 -3.481 1.330
C -0.408 -0.724 -0.266
O 1.727 -0.702 0.937
C -1.237 0.522 -0.534
C 0.924 -0.149 0.230
H -1.628 0.887 0.417
H -2.075 0.328 -1.198
SMILES: CO[C@H]1CC[C@@H](C=O)C1=O

18
C6H9FO2
H -0.626 -1.882 0.704
H -2.178 0.372 -0.660
H -1.431 -1.018 -1.465
C -1.315 -1.038 0.739
F -1.784 0.869 2.077
H 2.614 0.639 -0.323
O 0.942 1.692 1.194
C -0.038 0.433 -0.667
O 0.991 -0.490 -0.987
H -0.268 -0.358 2.572
C 2.244 0.135 -1.217
H -2.287 -1.393 1.073
C -0.760 0.012 1.676
H -0.022 1.285 -1.350
C 0.171 0.859 0.792
C -1.347 -0.333 -0.626
H 2.162 0.866 -2.026
H 2.933 -0.652 -1.506
SMILES: CO[C@H]1CC[C@H](F)C1=O

22
C7H12O2S
S 0.142 -1.980 1.322
H -1.732 0.295 1.245
O 1.148 -0.314 -1.360
H 0.909 -2.668 -0.859
H -0.423 0.809 -2.918
C 0.286 0.654 1.962
C -0.966 1.067 1.179
H 2.039 -0.496 1.216
C 0.967 -0.381 1.064
C 0.628 0.080 -0.343
H -0.982 2.442 -2.481
H 0.004 2.105 -0.447
C 1.043 -3.017 0.160
C -0.487 1.136 -0.262
H 0.626 -4.016 0.266
H -2.145 1.232 -3.066
H 0.058 0.260 2.951
H 2.102 -3.041 0.409
H -1.392 2.007 1.521
C -1.241 1.379 -2.482
O -1.537 0.942 -1.166
H 0.953 1.508 2.089
SMILES: CO[C@H]1CC[C@@H](SC)C1=O

30
C9H18O2Si
Si 0.816 1.147 1.115
H -1.075 -4.196 -2.285
C 2.635 0.783 1.266
O 1.492 -1.274 -1.020
H 1.098 3.363 0.074
O -1.352 -2.312 -1.629
H -0.457 -2.943 -3.387
H 0.850 2.138 -1.167
H 0.270 0.958 3.526
C -0.096 -0.449 0.632
C 0.133 1.719 2.757
C -0.837 -0.991 -1.668
H 0.652 2.621 3.087
H -0.561 -0.715 -2.690
H -1.637 0.949 -1.282
H 3.025 0.376 0.334
H -2.864 -0.325 -1.326
H 0.202 -1.178 1.390
C -1.852 -0.085 -1.008
C 0.367 -0.938 -0.717
H -2.029 0.527 1.086
C -1.623 -0.296 0.497
C -0.556 -3.244 -2.340
H 0.440 -3.341 -1.907
H 2.823 0.051 2.052
H -2.126 -1.208 0.817
H 3.190 1.690 1.512
H -0.930 1.953 2.700
H -0.523 2.754 -0.239
C 0.527 2.467 -0.177
SMILES: CO[C@H]1CC[C@H]([Si](C)(C)C)C1=O

28
C12H14O2
H 0.860 -1.359 2.987
H 2.238 -2.565 1.014
H 2.887 -1.040 1.637
C 0.306 2.297 -1.447
H -2.789 0.212 -2.417
H -1.183 -0.661 -0.759
C -1.437 -2.048 2.128
O -0.318 0.927 2.127
H -2.415 2.423 -3.465
C 2.044 -1.500 1.118
H 1.129 -1.406 -0.836
H -1.867 -1.045 2.144
O -0.232 -2.092 1.379
C 0.403 0.190 1.503
C -1.920 0.797 -2.151
H 2.700 -0.612 -0.786
C -1.711 2.041 -2.739
C 0.108 1.052 -0.857
H -2.126 -2.734 1.644
C 1.788 -0.795 -0.222
C 1.072 0.511 0.160
C -0.596 2.790 -2.386
C -1.017 0.306 -1.218
C 0.777 -1.241 1.904
H 1.171 2.886 -1.170
H 1.815 1.281 0.389
H -0.428 3.758 -2.836
H -1.259 -2.372 3.156
SMILES: CO[C@H]1CC[C@@H](c2ccccc2)C1=O

27
C11H13NO2
H -1.101 1.628 -2.036
N 0.991 2.417 3.009
H 2.345 3.678 2.117
C -0.438 -1.621 -1.464
C -1.121 -0.555 -2.293
C 1.666 2.852 1.945
C 0.467 0.623 -0.880
H -0.766 -3.930 -0.223
C 0.660 1.252 0.469
H -2.160 -0.807 -2.495
H 2.124 2.705 -0.148
C 0.152 1.396 2.808
O 1.772 -1.399 -0.452
C 0.769 -0.884 -0.875
H -0.386 1.046 3.679
C -0.956 0.721 -1.455
H -1.680 0.721 -0.642
H -0.149 -2.525 -2.004
C -0.049 0.789 1.577
H -0.595 -0.456 -3.244
H -1.556 -3.186 1.186
C -0.828 -3.032 0.395
C 1.540 2.307 0.671
H -0.745 -0.035 1.481
H 1.183 1.059 -1.583
H 0.153 -2.834 0.830
O -1.294 -1.933 -0.374
SMILES: CO[C@H]1CC[C@@H](c2ccncc2)C1=O